# Conformers of CS(=O)(=O)[C@H]1CCN(CO)C(=O)C1 (computed, isolated molecules, atoms numbered as in the SMILES, hydrogens last, machine-learned potential, ±0.1 kcal/mol)

conformer: shape | ΔE (kcal/mol)
1: C1-S2-C5-C6 178°; C7-N8-C9-O10 -91°; N8-C9-O10-H24 -71°; hydrogen bond O10-H···O12 2.28 Å | 0.00
2: C1-S2-C5-C6 68°; C7-N8-C9-O10 -89°; N8-C9-O10-H24 -71°; hydrogen bond O10-H···O12 2.29 Å | 0.89
3: C1-S2-C5-C6 -60°; C7-N8-C9-O10 -90°; N8-C9-O10-H24 -71°; hydrogen bond O10-H···O12 2.29 Å | 1.29
4: C1-S2-C5-C6 -60°; C7-N8-C9-O10 101°; N8-C9-O10-H24 69°; hydrogen bond O10-H···O12 2.28 Å | 1.57
5: C1-S2-C5-C6 -165°; C7-N8-C9-O10 54°; N8-C9-O10-H24 59°; hydrogen bond O10-H···O4 2.00 Å | 1.57